**Vibrations (computed, gas phase, harmonic)**

C=Cc1c([C@H]([P@](C)C/C=N/O)[C@]2(F)O[C@@H]2C=O)cnn1C(F)(F)F, C13H14F4N3O3P:

Harmonic vibrations (cm^-1): 18, 20, 33, 38, 54, 64, 78, 82, 100, 104, 112, 122, 165, 168, 174, 209, 214, 222, 230, 239, 270, 277, 303, 318, 336, 343, 375, 393, 400, 418, 424, 447, 466, 513, 530, 564, 572, 588, 621, 648, 670, 679, 693, 721, 750, 763, 786, 794, 817, 841, 896, 907, 910, 919, 950, 960, 974, 982, 1001, 1006, 1015, 1053, 1079, 1083, 1115, 1134, 1156, 1185, 1213, 1216, 1225, 1236, 1239, 1289, 1289, 1292, 1325, 1331, 1336, 1358, 1391, 1409, 1418, 1428, 1449, 1457, 1468, 1470, 1482, 1511, 1614, 1684, 1693, 1765, 2987, 3036, 3046, 3053, 3111, 3118, 3125, 3148, 3154, 3162, 3180, 3252, 3255, 3841
Zero-point energy: 707 kJ/mol
Entropy at 298.15 K (vibrations below 60 cm^-1 counted as 60): 694.5 J/(mol K)
Rotational constants (GHz): 0.293, 0.194, 0.153

C=Cc1c([C@H]([P@](C)C/C=N/O)[C@@]2(F)O[C@H]2C=O)cnn1C(F)(F)F, C13H14F4N3O3P:

Harmonic vibrations (cm^-1): 19, 21, 27, 37, 42, 53, 59, 70, 88, 93, 105, 112, 153, 160, 176, 186, 194, 207, 218, 232, 246, 264, 299, 324, 347, 350, 364, 385, 402, 414, 426, 441, 450, 502, 543, 574, 579, 588, 615, 655, 682, 694, 696, 736, 744, 775, 789, 812, 818, 830, 898, 908, 918, 926, 958, 960, 974, 986, 1002, 1018, 1023, 1052, 1076, 1085, 1127, 1129, 1154, 1185, 1202, 1217, 1219, 1235, 1240, 1280, 1286, 1287, 1305, 1329, 1332, 1344, 1397, 1408, 1413, 1432, 1443, 1460, 1468, 1471, 1481, 1507, 1610, 1681, 1697, 1780, 2957, 3030, 3034, 3069, 3096, 3122, 3126, 3137, 3154, 3178, 3191, 3250, 3257, 3844
Zero-point energy: 705 kJ/mol
Entropy at 298.15 K (vibrations below 60 cm^-1 counted as 60): 708.3 J/(mol K)
Rotational constants (GHz): 0.257, 0.156, 0.119

C[Si](C)(C)n1nnc(S)c1OC=O, C6H11N3O2SSi:

Harmonic vibrations (cm^-1): 22, 44, 61, 106, 126, 140, 152, 160, 162, 165, 181, 198, 200, 214, 244, 286, 301, 365, 376, 462, 610, 646, 655, 680, 685, 708, 714, 715, 779, 786, 842, 868, 878, 880, 964, 1029, 1040, 1078, 1120, 1203, 1246, 1296, 1296, 1299, 1305, 1395, 1451, 1454, 1458, 1461, 1464, 1470, 1476, 1588, 1815, 2684, 3034, 3034, 3038, 3107, 3116, 3117, 3123, 3125, 3126, 3139
Zero-point energy: 454 kJ/mol
Entropy at 298.15 K (vibrations below 60 cm^-1 counted as 60): 532.9 J/(mol K)
Rotational constants (GHz): 1.031, 0.453, 0.368

C#CC[C@H](O)/C=C/C(=O)P(C)C, C9H13O2P:

Harmonic vibrations (cm^-1): 27, 41, 57, 69, 100, 132, 149, 160, 174, 200, 213, 254, 263, 298, 342, 374, 390, 435, 438, 528, 618, 649, 658, 667, 687, 741, 830, 837, 852, 881, 885, 925, 950, 972, 983, 1014, 1047, 1072, 1162, 1228, 1251, 1285, 1317, 1320, 1329, 1334, 1374, 1442, 1462, 1464, 1471, 1477, 1479, 1669, 1714, 2173, 2989, 3036, 3042, 3054, 3104, 3123, 3131, 3135, 3144, 3162, 3196, 3460, 3803
Zero-point energy: 522 kJ/mol
Entropy at 298.15 K (vibrations below 60 cm^-1 counted as 60): 516.1 J/(mol K)
Rotational constants (GHz): 2.424, 0.285, 0.264

CC(=O)NCBC(=O)O, C4H8BNO3:

Harmonic vibrations (cm^-1): 22, 40, 57, 67, 90, 159, 212, 242, 286, 379, 429, 489, 513, 604, 627, 639, 710, 848, 930, 960, 988, 1017, 1060, 1089, 1163, 1195, 1243, 1280, 1335, 1403, 1408, 1452, 1479, 1496, 1546, 1750, 1764, 2645, 2992, 3015, 3057, 3136, 3156, 3665, 3720
Zero-point energy: 337 kJ/mol
Entropy at 298.15 K (vibrations below 60 cm^-1 counted as 60): 439.9 J/(mol K)
Rotational constants (GHz): 4.908, 0.563, 0.545